A relaxed molecule, computed positions (Å). Atoms in the order of the SMILES, hydrogens last

COCOC(=O)COC(C)=O:

Double bonds: C5=O6, C9=O11

21
COCOC(=O)COC(C)=O
C 1.804 -1.653 -1.022
O 0.935 -2.489 -0.269
C 0.639 -1.983 0.972
O -0.104 -0.752 0.888
C -1.417 -0.891 0.651
O -2.013 -1.932 0.625
C -2.123 0.432 0.438
O -1.287 1.573 0.547
C -0.472 1.784 -0.509
C 0.419 2.960 -0.267
O -0.480 1.094 -1.494
H 2.690 -1.396 -0.435
H 2.102 -2.224 -1.894
H 1.295 -0.743 -1.337
H 0.047 -2.725 1.497
H 1.536 -1.700 1.525
H -2.880 0.535 1.210
H -2.601 0.388 -0.538
H 1.106 2.719 0.543
H 0.975 3.184 -1.171
H -0.170 3.820 0.042